Conformers (computed, gas phase, atoms numbered as in the SMILES, hydrogens last, machine-learned potential, ±0.1 kcal/mol)

O=C(CCCl)C(F)F:

{"conformer": "1", "shape": "O1-C2-C3-C4 1°; C2-C3-C4-Cl5 180°; O1-C2-C6-F7 -122°", "energy_above_the_lowest_kcal_per_mol": 0.00}
{"conformer": "2", "shape": "O1-C2-C3-C4 -22°; C2-C3-C4-Cl5 -72°; O1-C2-C6-F7 -128°", "energy_above_the_lowest_kcal_per_mol": 0.25}
{"conformer": "3", "shape": "O1-C2-C3-C4 -125°; C2-C3-C4-Cl5 63°; O1-C2-C6-F7 102°", "energy_above_the_lowest_kcal_per_mol": 1.72}
{"conformer": "4", "shape": "O1-C2-C3-C4 -112°; C2-C3-C4-Cl5 178°; O1-C2-C6-F7 101°", "energy_above_the_lowest_kcal_per_mol": 1.93}
{"conformer": "5", "shape": "O1-C2-C3-C4 -136°; C2-C3-C4-Cl5 56°; O1-C2-C6-F7 -138°", "energy_above_the_lowest_kcal_per_mol": 2.18}

CC(=O)CC(=O)N(C)CN(C)C:

{"conformer": "1", "shape": "C1-C2-C4-C5 -73°; C2-C4-C5-O6 91°; C4-C5-N7-C8 2°; C5-N7-C9-N10 -111°; N7-C9-N10-C11 70°", "energy_above_the_lowest_kcal_per_mol": 0.00}
{"conformer": "2", "shape": "C1-C2-C4-C5 75°; C2-C4-C5-O6 -90°; C4-C5-N7-C8 179°; C5-N7-C9-N10 119°; N7-C9-N10-C11 166°", "energy_above_the_lowest_kcal_per_mol": 0.22}
{"conformer": "3", "shape": "C1-C2-C4-C5 -73°; C2-C4-C5-O6 92°; C4-C5-N7-C8 -6°; C5-N7-C9-N10 109°; N7-C9-N10-C11 -70°", "energy_above_the_lowest_kcal_per_mol": 0.32}
{"conformer": "4", "shape": "C1-C2-C4-C5 33°; C2-C4-C5-O6 -93°; C4-C5-N7-C8 176°; C5-N7-C9-N10 -63°; N7-C9-N10-C11 -71°", "energy_above_the_lowest_kcal_per_mol": 0.47}
{"conformer": "5", "shape": "C1-C2-C4-C5 66°; C2-C4-C5-O6 -94°; C4-C5-N7-C8 176°; C5-N7-C9-N10 -118°; N7-C9-N10-C11 68°", "energy_above_the_lowest_kcal_per_mol": 0.48}